Vibrations (calculated, gas phase, harmonic)

C[C@@H]1CCN[C@H](CCOCOc2cncs2)[C@H]1Cl, C12H19ClN2O2S

Harmonic vibrations (cm^-1): 16, 28, 37, 50, 74, 80, 116, 137, 172, 200, 212, 229, 267, 276, 285, 319, 342, 374, 397, 411, 436, 437, 488, 500, 526, 578, 592, 608, 617, 685, 746, 757, 782, 789, 820, 842, 852, 878, 915, 921, 931, 958, 979, 994, 1014, 1053, 1067, 1085, 1116, 1132, 1134, 1146, 1156, 1161, 1179, 1194, 1210, 1240, 1249, 1255, 1263, 1287, 1302, 1318, 1332, 1340, 1344, 1348, 1362, 1378, 1387, 1392, 1400, 1415, 1426, 1442, 1466, 1481, 1491, 1495, 1502, 1507, 1510, 1512, 1529, 1573, 3005, 3010, 3016, 3017, 3025, 3034, 3043, 3051, 3056, 3068, 3088, 3099, 3104, 3125, 3135, 3160, 3229, 3236, 3484
Zero-point energy: 194.2 kcal/mol
Entropy at 298.15 K (vibrations below 60 cm^-1 counted as 60): 571.8 J/(mol K)
Rotational constants (GHz): 0.543, 0.224, 0.180

C=C[C@@H]1CC[C@@H](O)C[C@@H](/C=N/[C@H]2CCNCS2)N1, C13H23N3OS

Harmonic vibrations (cm^-1): 20, 45, 68, 82, 108, 123, 154, 168, 185, 203, 207, 240, 258, 280, 317, 326, 340, 369, 394, 413, 445, 462, 500, 508, 515, 560, 588, 626, 660, 663, 670, 702, 732, 770, 790, 810, 842, 844, 885, 890, 916, 931, 943, 947, 979, 994, 1004, 1016, 1027, 1031, 1068, 1077, 1083, 1086, 1109, 1119, 1138, 1156, 1174, 1201, 1202, 1211, 1231, 1251, 1271, 1287, 1301, 1305, 1314, 1317, 1333, 1337, 1348, 1355, 1370, 1373, 1386, 1389, 1394, 1398, 1401, 1413, 1452, 1469, 1471, 1471, 1484, 1494, 1495, 1498, 1507, 1508, 1690, 1715, 2894, 2996, 3020, 3033, 3037, 3038, 3044, 3053, 3055, 3057, 3063, 3081, 3089, 3090, 3099, 3108, 3124, 3147, 3160, 3246, 3509, 3516, 3628
Zero-point energy: 226.3 kcal/mol
Entropy at 298.15 K (vibrations below 60 cm^-1 counted as 60): 556.4 J/(mol K)
Rotational constants (GHz): 0.543, 0.272, 0.235

C=C[C@@H]1CC[C@@H](O)C[C@H](/C=N/[C@H]2CCNCS2)N1, C13H23N3OS

Harmonic vibrations (cm^-1): 20, 42, 51, 75, 89, 108, 130, 145, 155, 183, 212, 233, 266, 290, 300, 327, 330, 363, 383, 394, 417, 437, 460, 470, 484, 539, 558, 592, 663, 680, 690, 698, 755, 792, 802, 827, 857, 865, 884, 899, 904, 918, 947, 954, 970, 989, 1011, 1020, 1029, 1044, 1049, 1055, 1083, 1098, 1102, 1122, 1131, 1166, 1177, 1188, 1193, 1211, 1225, 1247, 1248, 1271, 1284, 1301, 1306, 1308, 1318, 1329, 1353, 1363, 1366, 1374, 1380, 1390, 1392, 1400, 1406, 1415, 1442, 1445, 1463, 1472, 1474, 1483, 1494, 1504, 1505, 1508, 1689, 1727, 2922, 2967, 3000, 3023, 3023, 3030, 3035, 3039, 3053, 3054, 3058, 3079, 3086, 3093, 3095, 3099, 3129, 3140, 3156, 3246, 3505, 3522, 3833
Zero-point energy: 225.7 kcal/mol
Entropy at 298.15 K (vibrations below 60 cm^-1 counted as 60): 571.1 J/(mol K)
Rotational constants (GHz): 0.715, 0.169, 0.146

C=C[C@@H]1CC[C@@H](O)C[C@H](/C=N\[C@@H]2CCNCS2)N1, C13H23N3OS

Harmonic vibrations (cm^-1): 23, 33, 50, 70, 90, 112, 119, 150, 167, 188, 207, 256, 281, 287, 300, 325, 340, 376, 385, 396, 427, 449, 470, 479, 522, 541, 556, 596, 640, 671, 693, 703, 748, 759, 794, 808, 844, 858, 878, 892, 902, 915, 928, 939, 973, 996, 1003, 1011, 1013, 1020, 1048, 1078, 1082, 1092, 1108, 1116, 1131, 1155, 1159, 1182, 1202, 1211, 1226, 1234, 1248, 1267, 1289, 1294, 1315, 1321, 1327, 1331, 1345, 1358, 1367, 1373, 1378, 1390, 1394, 1403, 1409, 1425, 1438, 1459, 1470, 1472, 1474, 1490, 1496, 1504, 1507, 1515, 1689, 1696, 2998, 3006, 3020, 3028, 3030, 3046, 3046, 3056, 3061, 3070, 3077, 3080, 3086, 3092, 3100, 3107, 3132, 3148, 3159, 3243, 3506, 3510, 3834
Zero-point energy: 226.0 kcal/mol
Entropy at 298.15 K (vibrations below 60 cm^-1 counted as 60): 567.5 J/(mol K)
Rotational constants (GHz): 0.692, 0.207, 0.189

NC[SiH2]CO, C2H9NOSi

Harmonic vibrations (cm^-1): 94, 157, 196, 230, 272, 329, 557, 600, 653, 668, 692, 803, 828, 901, 942, 955, 1048, 1052, 1108, 1209, 1271, 1292, 1356, 1467, 1484, 1490, 1662, 2234, 2238, 2981, 3006, 3068, 3076, 3496, 3580, 3652
Zero-point energy: 72.4 kcal/mol
Entropy at 298.15 K (vibrations below 60 cm^-1 counted as 60): 344.7 J/(mol K)
Rotational constants (GHz): 4.663, 3.221, 2.124

CCCCOc1ccccc1, C10H14O

Harmonic vibrations (cm^-1): 42, 57, 71, 120, 182, 236, 247, 279, 285, 420, 435, 482, 516, 615, 622, 703, 743, 765, 812, 831, 863, 887, 898, 976, 988, 996, 997, 1016, 1047, 1062, 1099, 1113, 1156, 1170, 1183, 1194, 1262, 1283, 1288, 1331, 1336, 1342, 1360, 1412, 1418, 1426, 1482, 1492, 1502, 1508, 1517, 1519, 1537, 1637, 1654, 3003, 3028, 3033, 3035, 3052, 3072, 3089, 3110, 3117, 3184, 3190, 3204, 3212, 3222
Zero-point energy: 137.2 kcal/mol
Entropy at 298.15 K (vibrations below 60 cm^-1 counted as 60): 432.6 J/(mol K)
Rotational constants (GHz): 3.489, 0.450, 0.414